**Conformers of CC(=O)N/C=C/C(=O)OCc1ccco1 (computed, gas phase, atoms numbered as in the SMILES, hydrogens last, ±0.4 kJ/mol)**

conformer	shape	relative energy (kJ/mol)
1	C1-C2-N4-C5 178°; C2-N4-C5-C6 180°; C5-C6-C7-O8 -1°; C6-C7-O9-C10 178°; C7-O9-C10-C11 -81°	0.0
2	C1-C2-N4-C5 0°; C2-N4-C5-C6 180°; C5-C6-C7-O8 0°; C6-C7-O9-C10 178°; C7-O9-C10-C11 -82°	0.2
3	C1-C2-N4-C5 177°; C2-N4-C5-C6 180°; C5-C6-C7-O8 178°; C6-C7-O9-C10 177°; C7-O9-C10-C11 -82°	1.0
4	C1-C2-N4-C5 -1°; C2-N4-C5-C6 -179°; C5-C6-C7-O8 -176°; C6-C7-O9-C10 -176°; C7-O9-C10-C11 82°	3.2